**Calculated proton affinities (isolated molecules, 298.15 K, from a machine-learned potential, ±0.02 eV)**

COCCC(CC#N)N=O

ion formed	atom	proton affinity (eV)
C[OH+]CCC(CC#N)N=O	O	8.547
COCCC(CC#[NH+])N=O	N	8.406

COCCC(F)N=O

ion formed	atom	proton affinity (eV)
C[OH+]CCC(F)N=O	O	8.423